**Computed acidities of O=C(C=CCCO)CCc1ccccc1 (gas phase, 298.15 K, machine-learned potential, ±0.6 kcal/mol)**

ion formed: atom, deprotonation enthalpy (kcal/mol)
O=C(C=CCCO)[CH-]Cc1ccccc1: C, 346.1
O=C(C=CCC[O-])CCc1ccccc1: O, 363.8